Enthalpies of isomers (computed, gas phase, 298.15 K)

**C9H15NOSi (±0.9 kJ/mol)**

| isomer | relative enthalpy (kJ/mol) |
| --- | --- |
| C=C(C#N)CO/C=C\[Si](C)(C)C | 4 |
| C=C(C#N)CO/C=C/[Si](C)(C)C | 0 |

**C15H24S (±1.1 kJ/mol)**

| isomer | relative enthalpy (kJ/mol) |
| --- | --- |
| C#C[C@H]1[C@@H]2CCCC[C@H]2CCCC[C@H]1SC | 19 |
| C#C[C@H]1[C@H]2CCCC[C@H]2CCCC[C@H]1SC | 18 |
| C#C[C@H]1[C@H]2CCCC[C@@H]2CCCC[C@H]1SC | 9 |
| C#C[C@H]1[C@H]2CCCC[C@@H]2CCCC[C@@H]1SC | 0 |

**C12H16O (±2 kJ/mol)**

| isomer | relative enthalpy (kJ/mol) |
| --- | --- |
| c1ccc(CCOCC2CC2)cc1 | 63 |
| Cc1ccc(COCC2CC2)cc1 | 57 |
| C=CCCOCCc1ccccc1 | 37 |
| C=CCCOCc1ccc(C)cc1 | 32 |
| OC[C@H](CC1CC1)c1ccccc1 | 25 |
| C=C(C)COCCc1ccccc1 | 24 |
| C=C(C)COCc1ccc(C)cc1 | 18 |
| C=CC[C@H](CO)Cc1ccccc1 | 0 |